Conformers, calculated (isolated molecules, atoms numbered as in the SMILES, hydrogens last, ±0.1 kcal/mol):

COc1cccc(CCCl)c1

conformer: shape | energy above the lowest (kcal/mol)
1: C1-O2-C3-C4 -1°; C6-C7-C8-C9 -90°; C7-C8-C9-Cl10 180° | 0.00
2: C1-O2-C3-C4 -180°; C6-C7-C8-C9 -89°; C7-C8-C9-Cl10 -180° | 0.05
3: C1-O2-C3-C4 178°; C6-C7-C8-C9 -86°; C7-C8-C9-Cl10 -68° | 0.44
4: C1-O2-C3-C4 -1°; C6-C7-C8-C9 -97°; C7-C8-C9-Cl10 67° | 0.65
5: C1-O2-C3-C4 -1°; C6-C7-C8-C9 -79°; C7-C8-C9-Cl10 -68° | 0.67

COc1cccc(CCN(C)C)c1

1: C1-O2-C3-C4 2°; C6-C7-C8-C9 85°; C7-C8-C9-N10 173°; C8-C9-N10-C11 -171° | 0.00
2: C1-O2-C3-C4 -180°; C6-C7-C8-C9 -88°; C7-C8-C9-N10 -175°; C8-C9-N10-C11 -68° | 0.00
3: C1-O2-C3-C4 1°; C6-C7-C8-C9 92°; C7-C8-C9-N10 176°; C8-C9-N10-C11 -169° | 0.00
4: C1-O2-C3-C4 179°; C6-C7-C8-C9 -101°; C7-C8-C9-N10 174°; C8-C9-N10-C11 67° | 0.06
5: C1-O2-C3-C4 179°; C6-C7-C8-C9 -107°; C7-C8-C9-N10 -71°; C8-C9-N10-C11 -74° | 0.29